Distorted molecules: computed positions (Å) and forces (kcal/mol/Å, ±0.2); atoms in the order of the SMILES, hydrogens last

## CC(=O)N/C=C\[C@H]1C[C@@H]1OC(C)=O

Energy above the relaxed shape: 12.2 kcal/mol

C1: at (1.415, 0.819, 3.054); force (-42.3, 29.9, -15.0)
C2: at (0.477, -0.353, 2.924); force (10.9, -19.4, 85.9)
O3: at (0.136, -1.013, 3.942); force (9.7, 27.9, -49.6)
N4: at (0.129, -0.663, 1.685); force (-27.0, -15.1, -70.3)
C5: at (-0.711, -1.765, 1.406); force (-0.3, -11.6, -60.9)
C6: at (-1.134, -2.193, 0.141); force (59.7, 98.1, 60.4)
C7: at (-0.868, -1.405, -1.098); force (10.1, -21.2, -8.0)
C8: at (-2.053, -0.924, -1.915); force (11.9, 2.8, -3.7)
C9: at (-1.140, 0.049, -1.211); force (-45.2, -1.7, 26.7)
O10: at (-0.391, 0.822, -2.080); force (17.6, 11.2, -8.5)
C11: at (0.714, 1.371, -1.554); force (8.2, 11.4, 0.8)
C12: at (1.460, 2.219, -2.551); force (7.6, -33.4, 8.6)
O13: at (1.077, 1.212, -0.410); force (-6.0, -4.7, -1.8)
H14: at (1.084, 1.413, 3.912); force (2.9, -3.8, -3.0)
H15: at (1.355, 1.464, 2.147); force (8.0, -11.2, 14.9)
H16: at (2.397, 0.488, 3.238); force (27.8, -10.0, 1.9)
H17: at (0.439, -0.067, 0.882); force (-6.9, -14.5, 25.2)
H18: at (-0.938, -2.364, 2.252); force (-3.9, -4.1, 15.5)
H19: at (-1.735, -3.008, 0.105); force (-36.4, -53.4, -4.3)
H20: at (-0.006, -1.731, -1.681); force (-4.3, 1.2, 0.2)
H21: at (-1.994, -0.947, -3.003); force (1.4, -0.3, 8.6)
H22: at (-3.019, -1.129, -1.490); force (-3.6, 3.8, 1.5)
H23: at (-1.545, 0.595, -0.336); force (9.7, -8.6, -14.7)
H24: at (0.856, 3.033, -2.873); force (-8.9, 14.0, -7.0)
H25: at (1.678, 1.552, -3.393); force (0.6, 9.6, -0.2)
H26: at (2.381, 2.541, -2.074); force (-1.4, 3.3, -3.4)

## O=C(O)C(=O)CCc1ccccc1

Energy above the relaxed shape: 144.5 kcal/mol

O1: at (2.466, -2.489, -1.718); force (11.0, -128.9, 22.2)
C2: at (2.421, -1.361, -1.903); force (-15.2, 91.2, -6.6)
O3: at (2.642, -0.764, -3.012); force (52.6, -167.9, -90.0)
C4: at (1.978, -0.357, -0.959); force (-50.5, 68.3, 109.8)
O5: at (1.878, 0.813, -1.299); force (6.3, -10.7, -6.4)
C6: at (1.573, -0.731, 0.510); force (93.3, -117.6, -78.9)
C7: at (0.958, 0.202, 1.352); force (-71.3, 92.8, 47.1)
C8: at (-0.568, 0.413, 1.017); force (131.6, 117.1, -51.7)
C9: at (-0.882, 1.559, 0.259); force (-128.1, -43.1, -8.8)
C10: at (-2.309, 1.651, -0.174); force (21.7, -15.0, 24.6)
C11: at (-3.306, 0.690, 0.267); force (265.5, -15.2, 74.5)
C12: at (-2.790, -0.444, 0.980); force (344.3, 523.5, -141.9)
C13: at (-1.438, -0.500, 1.252); force (-80.9, -119.4, 75.0)
H14: at (2.535, 0.090, -3.051); force (-25.0, 165.7, 10.0)
H15: at (1.140, -1.764, 0.413); force (-8.8, 23.4, 5.9)
H16: at (2.574, -1.087, 0.929); force (-17.1, 14.5, -7.0)
H17: at (1.463, 1.245, 1.263); force (-16.6, -42.0, 11.1)
H18: at (0.907, -0.163, 2.395); force (16.1, 8.0, -8.4)
H19: at (-0.204, 2.244, -0.103); force (33.9, 29.1, -10.9)
H20: at (-2.689, 2.411, -0.889); force (16.4, -7.1, 16.6)
H21: at (-4.121, 0.791, -0.150); force (-193.2, 11.8, -77.9)
H22: at (-3.269, -1.047, 1.101); force (-385.0, -491.0, 112.5)
H23: at (-1.145, -1.359, 1.913); force (-0.9, 12.5, -20.9)